Conformers, calculated (gas phase, atoms numbered as in the SMILES, hydrogens last, ±0.004 eV):

NCC=C=Cc1ccc(N)cc1:

| conformer | shape | energy above the lowest (eV) |
| --- | --- | --- |
| 1 | H13-N1-C2-C3 -58°; N1-C2-C3-C4 0°; C4-C5-C6-C7 179°; C8-C9-N10-H21 156° | 0.000 |
| 2 | H13-N1-C2-C3 -61°; N1-C2-C3-C4 -116°; C4-C5-C6-C7 -179°; C8-C9-N10-H21 -27° | 0.031 |
| 3 | H13-N1-C2-C3 -61°; N1-C2-C3-C4 -117°; C4-C5-C6-C7 -177°; C8-C9-N10-H21 26° | 0.032 |
| 4 | H13-N1-C2-C3 -176°; N1-C2-C3-C4 -121°; C4-C5-C6-C7 -176°; C8-C9-N10-H21 -156° | 0.034 |
| 5 | H13-N1-C2-C3 -67°; N1-C2-C3-C4 122°; C4-C5-C6-C7 -179°; C8-C9-N10-H21 -156° | 0.035 |

Nc1ccc(C=C=CC(F)F)cc1:

| conformer | shape | energy above the lowest (eV) |
| --- | --- | --- |
| 1 | H14-N1-C2-C3 -26°; C4-C5-C6-C7 -178°; C7-C8-C9-F10 120° | 0.000 |
| 2 | H14-N1-C2-C3 -157°; C4-C5-C6-C7 2°; C7-C8-C9-F10 121° | 0.000 |

Nc1ccc(C=C=CCF)cc1:

| conformer | shape | energy above the lowest (eV) |
| --- | --- | --- |
| 1 | H13-N1-C2-C3 -157°; C4-C5-C6-C7 1°; C7-C8-C9-F10 -120° | 0.000 |
| 2 | H13-N1-C2-C3 -157°; C4-C5-C6-C7 -1°; C7-C8-C9-F10 120° | 0.000 |

Nc1ccc(C=C=CS)cc1:

| conformer | shape | energy above the lowest (eV) |
| --- | --- | --- |
| 1 | H12-N1-C2-C3 156°; C4-C5-C6-C7 179°; C7-C8-S9-H18 -2° | 0.000 |
| 2 | H12-N1-C2-C3 -156°; C4-C5-C6-C7 -180°; C7-C8-S9-H18 -155° | 0.027 |
| 3 | H12-N1-C2-C3 -27°; C4-C5-C6-C7 -2°; C7-C8-S9-H18 -172° | 0.030 |